Geometry of CC(=O)NC(=S)Cc1cccs1, C8H9NOS2, computed (isolated molecules, Å, at the energy minimum)

Rotational constants (GHz): 0.918, 0.593, 0.414

21
C8H9NOS2
C -1.028 3.050 -0.159
C -1.145 1.576 0.125
O -1.136 1.108 1.239
N -1.267 0.816 -1.039
C -1.366 -0.546 -1.211
S -1.726 -1.139 -2.692
C -1.054 -1.445 -0.040
C 0.426 -1.484 0.219
C 1.098 -1.050 1.327
C 2.502 -1.258 1.238
C 2.867 -1.840 0.059
S 1.513 -2.143 -0.945
H -1.000 3.586 0.783
H -0.116 3.250 -0.721
H -1.874 3.395 -0.752
H -1.376 1.331 -1.899
H -1.548 -1.086 0.858
H -1.427 -2.434 -0.295
H 0.597 -0.590 2.165
H 3.205 -0.987 2.011
H 3.855 -2.109 -0.273